Geometry and vibrations of C#CC/C=C/F, C5H5F (computed, isolated molecules, Å, at the energy minimum)

Frequencies (harmonic, cm-1): 128, 145, 264, 297, 326, 441, 650, 658, 674, 805, 881, 939, 967, 1060, 1159, 1245, 1278, 1334, 1368, 1480, 1738, 2181, 3039, 3070, 3193, 3233, 3463
Zero-point energy: 215 kJ/mol
Entropy at 298.15 K (vibrations below 60 cm^-1 counted as 60): 330.3 J/(mol K)
Rotational constants (GHz): 8.320, 1.930, 1.582

11
C#CC/C=C/F C5H5F
C 0.3701 -0.5553 -0.8417
H -0.2218 -1.1191 -1.5655
H 0.2657 -2.1159 0.7318
F -0.6162 -0.8231 2.7410
C 0.1033 0.8699 -1.0242
C -0.3764 -0.3090 1.5237
H -0.5970 0.7451 1.4586
C 0.0825 -1.0671 0.5416
H 1.4157 -0.7509 -1.0883
C -0.1175 2.0452 -1.1693
H -0.3085 3.0802 -1.3078